Geometry, computed (isolated molecules, Å, at the energy minimum):

30
C12H15FO2
H 2.2441 2.7529 -0.7580
C 0.4273 -1.0957 0.1485
H 1.3173 -1.4684 -0.3592
H -1.5013 -0.0079 -3.9809
H 0.9006 2.9274 0.3928
F -3.8883 -0.8241 -3.4423
C -0.5536 -0.4971 -2.1002
H -2.1259 -1.9207 0.5311
H 0.1862 -1.7784 0.9634
C -3.0597 -1.4362 -1.3322
C -0.6740 1.1696 2.6171
C -1.6184 -0.4207 -2.9900
C -1.9810 -1.5017 -0.4559
H 3.3514 -0.1517 0.6376
H -1.1401 1.2566 0.5703
H 0.0272 0.8628 3.3784
H 3.5630 -0.4025 2.3843
C -0.4309 0.9486 1.3286
C 2.9004 -0.5665 1.5396
H 2.7550 -1.6399 1.4084
H -1.5830 1.6649 2.9266
C 0.7904 0.2542 0.7853
O 1.3760 1.0076 -0.2572
C -0.7203 -1.0340 -0.8225
H 2.4644 2.3036 0.9499
C -2.8541 -0.8926 -2.5851
O 1.6862 0.0911 1.8574
H 0.4172 -0.1244 -2.3936
H -4.0392 -1.7982 -1.0570
C 1.7634 2.3215 0.1148

Structure: C=CC(Cc1ccc(F)cc1)(OC)OC